Tautomers (computed, gas phase, 298.15 K, ±0.4 to 0.8 kcal/mol)

tautomer A                       tautomer B                       ΔH (A to B) (kcal/mol)  ΔG (A to B) (kcal/mol)  B at equilibrium (%)
CSc1ccc(S)[nH]1                  CSC1=NC(S)=CC1                   7.6                     7.1                     <1
CSc1ccc(S)[nH]1                  CSC1=CCC(=S)N1                   2.9                     3.2                     <1
CSc1ccc(S)[nH]1                  CSC1=CCC(S)=N1                   10.4                    10.3                    <1
CSc1ccc(S)[nH]1                  CSC1=NC(=S)CC1                   2.0                     1.9                     4
CC(=O)Nc1cccc(-c2ccc(C#N)cc2)c1  C=C(O)Nc1cccc(-c2ccc(C#N)cc2)c1  24.2                    24.7                    <1
CC(=O)Nc1cccc(-c2ccc(C#N)cc2)c1  CC(O)=Nc1cccc(-c2ccc(C#N)cc2)c1  10.0                    10.5                    <1